Acidities of CC#CC(=O)C=CC(O)CF, calculated (isolated molecules, 298.15 K, ±2 kJ/mol):

{"ion_formed": "CC#CC(=O)C=CC([O-])CF", "atom": "O", "deprotonation_enthalpy_kj_per_mol": 1489.8}